**Tautomers (calculated, isolated molecules, 298.15 K, machine-learned potential, ±0.03 eV)**

tautomer A: tautomer B | ΔH (A to B) (eV) | ΔG (A to B) (eV) | B at equilibrium (%)
Cc1nccc(C=O)n1: C=C1N=C(C=O)C=CN1 | 0.978 | 0.994 | <1
Cc1nccc(C=O)n1: C=C1N=CC=C(C=O)N1 | 0.944 | 0.965 | <1
CS(=O)(=O)CC(=O)OC(=O)CCC(=O)O: CS(=O)(=O)C=C(O)OC(=O)CCC(=O)O | 0.519 | 0.507 | <1
CS(=O)(=O)CC(=O)OC(=O)CCC(=O)O: CS(=O)(=O)CC(=O)OC(=O)CC=C(O)O | 1.078 | 1.088 | <1
CS(=O)(=O)CC(=O)OC(=O)CCC(=O)O: CS(=O)(=O)C=C(O)OC(O)=CCC(=O)O | 1.424 | 1.437 | <1
CS(=O)(=O)CC(=O)OC(=O)CCC(=O)O: CS(=O)(=O)C=C(O)OC(=O)CC=C(O)O | 1.519 | 1.551 | <1
CC(=O)Oc1ccc2ccc(N)cc2n1: C=C(O)Oc1ccc2ccc(N)cc2n1 | 0.833 | 0.883 | <1
CC(=O)Oc1ccc2ccc(N)cc2n1: C=C(O)Oc1ccc2ccc(=N)cc-2[nH]1 | 2.319 | 2.330 | <1
CC(=O)Oc1ccc2ccc(N)cc2n1: CC(=O)Oc1ccc2ccc(=N)cc-2[nH]1 | 1.237 | 1.242 | <1